Calculated bonds broken and formed (gas phase, 298.15 K, bond dissociation enthalpies in kcal/mol, machine-learned potential, ±0.5 kcal/mol)

COc1ncnc(F)n1 + ammonia, N → NF + COc1ncncn1; broken F-C in COc1ncnc(F)n1 129.6, N-H in ammonia, N 107.2; formed F-N in NF 69.7, C-H in COc1ncncn1 108.0; ΔH 236.8 - 177.7 = 59.1 kcal/mol

[SiH3]CN=C=S + chlorine, ClCl → [SiH3]C(Cl)N=C=S + hydrogen chloride, Cl; broken C-H in [SiH3]CN=C=S 86.8, Cl-Cl in chlorine, ClCl 57.8; formed C-Cl in [SiH3]C(Cl)N=C=S 68.2, H-Cl in hydrogen chloride, Cl 103.0; ΔH 144.6 - 171.2 = -26.6 kcal/mol